## Acidities (computed, isolated molecules, 298.15 K, machine-learned potential, ±0.5 kcal/mol)

### CN(C)CC=CCC(=O)O

ion formed: atom | deprotonation enthalpy (kcal/mol)
- CN(C)CC=CCC(=O)[O-]: O | 344.3
- CN(C)CC=C[CH-]C(=O)O: C | 354.3

### CN(C)CC=CCO

- CN(C)CC=CC[O-]: O | 373.3